Computed proton affinities (gas phase, 298.15 K, ±0.02 eV):

COC(Cc1ccco1)=NCc1ccccc1

ion formed                    atom  proton affinity (eV)
COC(Cc1ccco1)=[NH+]Cc1ccccc1  N     10.193
C[OH+]C(Cc1ccco1)=NCc1ccccc1  O     8.561

COC(Cc1ccco1)=NCc1ccco1

ion formed                   atom  proton affinity (eV)
COC(Cc1ccco1)=[NH+]Cc1ccco1  N     10.128
C[OH+]C(Cc1ccco1)=NCc1ccco1  O     8.604

COC(Cc1ccncc1)=NCCl

ion formed               atom  proton affinity (eV)
COC(Cc1cc[nH+]cc1)=NCCl  N     9.861
COC(Cc1ccncc1)=[NH+]CCl  N     9.603
C[OH+]C(Cc1ccncc1)=NCCl  O     7.799

COCC(=NCC(F)(F)F)OC

ion formed               atom  proton affinity (eV)
COCC(=[NH+]CC(F)(F)F)OC  N     9.772
COC(C[OH+]C)=NCC(F)(F)F  O     8.341
COCC(=NCC(F)(F)F)[OH+]C  O     8.181

COCC(=NCc1ccncc1)OC

ion formed               atom  proton affinity (eV)
COCC(=NCc1cc[nH+]cc1)OC  N     10.045
COCC(=[NH+]Cc1ccncc1)OC  N     10.002
COCC(=NCc1ccncc1)[OH+]C  O     8.418

COCCC(=NCC(C)C)OC

ion formed             atom  proton affinity (eV)
COCCC(=[NH+]CC(C)C)OC  N     10.379
COCCC(=NCC(C)C)[OH+]C  O     9.001